## Calculated conformers (isolated molecules, atoms numbered as in the SMILES, hydrogens last, from a machine-learned potential, ±0.1 kcal/mol)

### O=CC/N=C/c1ccc(C(F)(F)F)cc1

conformer: shape | ΔE (kcal/mol)
1: O1-C2-C3-N4 151°; C2-C3-N4-C5 -129°; N4-C5-C6-C7 -179°; C8-C9-C10-F11 139° | 0.00
2: O1-C2-C3-N4 153°; C2-C3-N4-C5 -128°; N4-C5-C6-C7 -177°; C8-C9-C10-F11 159° | 0.06
3: O1-C2-C3-N4 -18°; C2-C3-N4-C5 76°; N4-C5-C6-C7 -179°; C8-C9-C10-F11 147° | 1.07
4: O1-C2-C3-N4 -1°; C2-C3-N4-C5 178°; N4-C5-C6-C7 -179°; C8-C9-C10-F11 153° | 3.51

### O=[N+]([O-])/C=N\CC(F)(F)F

1: O1-N2-C4-N5 177°; C4-N5-C6-C7 -178°; N5-C6-C7-F8 -61° | 0.00
2: O1-N2-C4-N5 35°; C4-N5-C6-C7 89°; N5-C6-C7-F8 179° | 2.09

### O=[N+]([O-])/C=N\C[N+](=O)[O-]

1: O1-N2-C4-N5 177°; C4-N5-C6-N7 -176°; N5-C6-N7-O8 37° | 0.00
2: O1-N2-C4-N5 156°; C4-N5-C6-N7 -58°; N5-C6-N7-O8 3° | 0.66

### O=[N+]([O-])/C=N/Cc1ccc(Cl)cc1

1: O1-N2-C4-N5 179°; C4-N5-C6-C7 -125°; N5-C6-C7-C8 140° | 0.00
2: O1-N2-C4-N5 1°; C4-N5-C6-C7 -122°; N5-C6-C7-C8 131° | 0.02
3: O1-N2-C4-N5 -2°; C4-N5-C6-C7 -128°; N5-C6-C7-C8 151° | 0.05

### O=[N+]([O-])/C=N/Cc1ccc(F)cc1

1: O1-N2-C4-N5 0°; C4-N5-C6-C7 -124°; N5-C6-C7-C8 -43° | 0.00
2: O1-N2-C4-N5 180°; C4-N5-C6-C7 -122°; N5-C6-C7-C8 -50° | 0.00

### O=[N+]([O-])/C=N\Cc1ccc(F)cc1

1: O1-N2-C4-N5 -37°; C4-N5-C6-C7 107°; N5-C6-C7-C8 70° | 0.00
2: O1-N2-C4-N5 -39°; C4-N5-C6-C7 110°; N5-C6-C7-C8 80° | 0.04
3: O1-N2-C4-N5 -147°; C4-N5-C6-C7 153°; N5-C6-C7-C8 40° | 0.25